# Bonds broken and formed (computed, isolated molecules, 298.15 K, bond dissociation enthalpies in kJ/mol, ±1.9 kJ/mol)

CN(C)C=CCC(N)=O + BrBr -> NC(=O)CBr + CN(C)C=CBr; broken C-C in CN(C)C=CCC(N)=O 415.3, Br-Br in BrBr 192.5; formed C-Br in NC(=O)CBr 277.2, C-Br in CN(C)C=CBr 336.5; ΔH 607.8 - 613.7 = -5.9 kJ/mol

CNCCl + ClCl -> ClCNCCl + Cl; broken C-H in CNCCl 396.5, Cl-Cl in ClCl 242.0; formed C-Cl in ClCNCCl 327.9, H-Cl in Cl 431.1; ΔH 638.5 - 759.0 = -120.5 kJ/mol

N#CCCCC(N)=O + N -> NN + N#CCCCC=O; broken N-C in N#CCCCC(N)=O 419.2, N-H in N 448.6; formed N-N in NN 273.5, C-H in N#CCCCC=O 377.2; ΔH 867.8 - 650.7 = 217.1 kJ/mol

COC(=O)C=CCN + [H][H] -> N + CC=CC(=O)OC; broken N-C in COC(=O)C=CCN 290.3, H-H in [H][H] 435.4; formed N-H in N 448.6, C-H in CC=CC(=O)OC 359.3; ΔH 725.7 - 807.9 = -82.2 kJ/mol

C=NC(=O)CCN + N -> C=NC(N)=O + CCN; broken C-C in C=NC(=O)CCN 302.3, N-H in N 448.6; formed C-N in C=NC(N)=O 355.3, C-H in CCN 425.7; ΔH 750.9 - 781.0 = -30.1 kJ/mol

CPCC(C)=O + Cl -> CPCl + CC(C)=O; broken P-C in CPCC(C)=O 284.2, Cl-H in Cl 431.1; formed P-Cl in CPCl 343.5, C-H in CC(C)=O 403.2; ΔH 715.3 - 746.7 = -31.4 kJ/mol